**Heats of reaction (calculated, gas phase, 298.15 K, machine-learned potential, ±0.7 kcal/mol)**

reaction	type	heat of reaction (kcal/mol)	Gibbs energy of reaction (kcal/mol)
CCC(O)CC(Cl)C(=O)NC(C)=O = CCC(O)C=CC(=O)NC(C)=O + Cl	reverse of the addition of hydrogen chloride to the C=C bond	11.9	0.9
CCC(O)CCC(=O)NC(C)=O = CCC(O)C=CC(=O)NC(C)=O + [H][H]	reverse of the hydrogenation of the C=C bond	29.0	20.1
CCC(O)C1CC=CCC1C(=O)NC(C)=O = CCC(O)C=CC(=O)NC(C)=O + C=CC=C	reverse of the Diels-Alder reaction with 1,3-butadiene	37.8	22.2
CCC(O)C(O)CC(=O)NC(C)=O = CCC(O)C=CC(=O)NC(C)=O + O	reverse of the addition of water to the C=C bond	12.3	0.0
CCC(=O)C=CC(=O)NC(C)=O + [H][H] = CCC(O)C=CC(=O)NC(C)=O	reverse of the loss of hydrogen from the alcohol	-14.2	-5.1
CCC(O)(Cl)C=CC(=O)NC(C)=O + Cl = CCC(O)C=CC(=O)NC(C)=O + ClCl	reverse of the chlorination of a saturated carbon	33.4	32.4
CC(=O)NC(=O)C=CC(O)C(C)Cl + Cl = CCC(O)C=CC(=O)NC(C)=O + ClCl	reverse of the chlorination of a saturated carbon	30.0	29.1
CCC(O)C(Br)C(Br)C(=O)NC(C)=O = CCC(O)C=CC(=O)NC(C)=O + BrBr	reverse of the addition of bromine to the C=C bond	23.8	10.9
CN(C)C(=O)C(O)CC(O)C(=O)O = CN(C)C(=O)C=CC(O)C(=O)O + O	reverse of the addition of water to the C=C bond	11.0	-0.4
CN(C)C(=O)C1CC=CCC1C(O)C(=O)O = CN(C)C(=O)C=CC(O)C(=O)O + C=CC=C	reverse of the Diels-Alder reaction with 1,3-butadiene	36.4	21.6
CN(C)C(=O)CCC(O)C(=O)O = CN(C)C(=O)C=CC(O)C(=O)O + [H][H]	reverse of the hydrogenation of the C=C bond	27.6	19.2
COC(=O)C(O)C=CC(=O)N(C)C + O = CN(C)C(=O)C=CC(O)C(=O)O + CO	reverse of the esterification with methanol	-0.4	0.1
CN(C)C(=O)C(Br)C(Br)C(O)C(=O)O = CN(C)C(=O)C=CC(O)C(=O)O + BrBr	reverse of the addition of bromine to the C=C bond	19.1	8.3
CN(C)C(=O)CC(O)C(O)C(=O)O = CN(C)C(=O)C=CC(O)C(=O)O + O	reverse of the addition of water to the C=C bond	12.1	0.8
CN(CCl)C(=O)C=CC(O)C(=O)O + Cl = CN(C)C(=O)C=CC(O)C(=O)O + ClCl	reverse of the chlorination of a saturated carbon	28.6	27.7
CC=CC(O)C(=O)O + CN(C)C=O = CN(C)C(=O)C=CC(O)C(=O)O + C	reverse of the exchange of groups with methane	-11.3	-7.5
CN(C)C(=O)C(Br)CCO = CN(C)C(=O)C=CCO + Br	reverse of the addition of hydrogen bromide to the C=C bond	16.0	4.9
CN(C)C(=O)CCCO = CN(C)C(=O)C=CCO + [H][H]	reverse of the hydrogenation of the C=C bond	29.9	20.9
CN(C)C(=O)C(Br)C(Br)CO = CN(C)C(=O)C=CCO + BrBr	reverse of the addition of bromine to the C=C bond	26.7	15.2
CNC + O=C(O)C=CCO = CN(C)C(=O)C=CCO + O	reverse of the hydrolysis of the C(=O)-N bond	-6.3	-4.9
CN(C)C(=O)C1CC=CCC1CO = CN(C)C(=O)C=CCO + C=CC=C	reverse of the Diels-Alder reaction with 1,3-butadiene	39.6	24.3
CN(C)C(=O)C=CC=O + [H][H] = CN(C)C(=O)C=CCO	reverse of the loss of hydrogen from the alcohol	-17.5	-7.8
CN(C)C(=O)CC(O)CO = CN(C)C(=O)C=CCO + O	reverse of the addition of water to the C=C bond	15.1	3.9
CN(C)C(=O)CC(Br)CO = CN(C)C(=O)C=CCO + Br	reverse of the addition of hydrogen bromide to the C=C bond	19.6	8.4
CN(C)C(O)C1CC=CCC1C(=O)c1ccc(F)cc1 = CN(C)C(O)C=CC(=O)c1ccc(F)cc1 + C=CC=C	reverse of the Diels-Alder reaction with 1,3-butadiene	40.0	24.0
CN(C)C(O)C=CC(=O)c1ccc(F)cc1Cl + Cl = CN(C)C(O)C=CC(=O)c1ccc(F)cc1 + ClCl	reverse of the chlorination of the aromatic ring	25.3	24.2
CN(C)C(O)CC(Cl)C(=O)c1ccc(F)cc1 = CN(C)C(O)C=CC(=O)c1ccc(F)cc1 + Cl	reverse of the addition of hydrogen chloride to the C=C bond	13.0	1.3
CN(C)C(=O)C=CC(=O)c1ccc(F)cc1 + [H][H] = CN(C)C(O)C=CC(=O)c1ccc(F)cc1	reverse of the loss of hydrogen from the alcohol	-1.3	8.7
CN(C)C(O)CC(Br)C(=O)c1ccc(F)cc1 = CN(C)C(O)C=CC(=O)c1ccc(F)cc1 + Br	reverse of the addition of hydrogen bromide to the C=C bond	15.8	3.9
CN(C)C(O)C(Cl)CC(=O)c1ccc(F)cc1 = CN(C)C(O)C=CC(=O)c1ccc(F)cc1 + Cl	reverse of the addition of hydrogen chloride to the C=C bond	15.2	3.5
CN(C)C(O)CC(O)C(=O)c1ccc(F)cc1 = CN(C)C(O)C=CC(=O)c1ccc(F)cc1 + O	reverse of the addition of water to the C=C bond	11.7	-0.8
C=CC(=O)c1ccc(F)cc1 + CC(O)N(C)C = CN(C)C(O)C=CC(=O)c1ccc(F)cc1 + C	reverse of the exchange of groups with methane	-5.1	-2.6
CN=C(C=CC(O)C(C)(C)C)C(=O)OC + O = COC(=O)C(=O)C=CC(O)C(C)(C)C + CN	reverse of the imine formation with methylamine	4.7	3.7
COC(=O)C(=O)C1CC=CCC1C(O)C(C)(C)C = COC(=O)C(=O)C=CC(O)C(C)(C)C + C=CC=C	reverse of the Diels-Alder reaction with 1,3-butadiene	36.1	20.2
COC(=O)C(=O)C=CC(O)C(C)(C)CCl + Cl = COC(=O)C(=O)C=CC(O)C(C)(C)C + ClCl	reverse of the chlorination of a saturated carbon	29.2	28.2
COC(=O)C(O)(C=CC(O)C(C)(C)C)OC = COC(=O)C(=O)C=CC(O)C(C)(C)C + CO	reverse of the addition of methanol to the carbonyl group	10.0	-3.0
COC(=O)C(=O)CC(Br)C(O)C(C)(C)C = COC(=O)C(=O)C=CC(O)C(C)(C)C + Br	reverse of the addition of hydrogen bromide to the C=C bond	12.2	0.7
COC(=O)C(=O)C(Cl)CC(O)C(C)(C)C = COC(=O)C(=O)C=CC(O)C(C)(C)C + Cl	reverse of the addition of hydrogen chloride to the C=C bond	12.3	0.8
COC(=O)C(=O)C(Br)C(Br)C(O)C(C)(C)C = COC(=O)C(=O)C=CC(O)C(C)(C)C + BrBr	reverse of the addition of bromine to the C=C bond	22.9	10.3
CC(C)(C)C(O)C=CC(=O)C(=O)O + CO = COC(=O)C(=O)C=CC(O)C(C)(C)C + O	reverse of the hydrolysis of the C(=O)-O bond	-2.8	-1.9
O=C(Cl)C=CC(O)C(=O)OCCl + Cl = COC(=O)C(O)C=CC(=O)Cl + ClCl	reverse of the chlorination of a saturated carbon	26.6	25.7
COC(=O)C(O)C(Br)CC(=O)Cl = COC(=O)C(O)C=CC(=O)Cl + Br	reverse of the addition of hydrogen bromide to the C=C bond	15.9	4.9
COC(=O)C(=O)C=CC(=O)Cl + [H][H] = COC(=O)C(O)C=CC(=O)Cl	reverse of the loss of hydrogen from the alcohol	-23.7	-14.7
COC(=O)C(O)C(Cl)CC(=O)Cl = COC(=O)C(O)C=CC(=O)Cl + Cl	reverse of the addition of hydrogen chloride to the C=C bond	12.8	1.7
COC(=O)C(O)C(O)CC(=O)Cl = COC(=O)C(O)C=CC(=O)Cl + O	reverse of the addition of water to the C=C bond	10.1	-1.7
COC(=O)C(O)CC(Cl)C(=O)Cl = COC(=O)C(O)C=CC(=O)Cl + Cl	reverse of the addition of hydrogen chloride to the C=C bond	10.7	-0.1
COC(=O)C(O)C=CC(=O)O + Cl = COC(=O)C(O)C=CC(=O)Cl + O	reverse of the hydrolysis of the acyl chloride	9.5	8.9
COC(=O)C(O)CC(Br)C(=O)Cl = COC(=O)C(O)C=CC(=O)Cl + Br	reverse of the addition of hydrogen bromide to the C=C bond	11.9	0.6
COC(O)C1CC=CCC1C(=O)C(F)F = COC(O)C=CC(=O)C(F)F + C=CC=C	reverse of the Diels-Alder reaction with 1,3-butadiene	41.2	25.4
COC(O)C(Br)C(Br)C(=O)C(F)F = COC(O)C=CC(=O)C(F)F + BrBr	reverse of the addition of bromine to the C=C bond	23.4	10.5
COC(O)CC(O)C(=O)C(F)F = COC(O)C=CC(=O)C(F)F + O	reverse of the addition of water to the C=C bond	11.5	-0.7
COC(O)CCC(=O)C(F)F = COC(O)C=CC(=O)C(F)F + [H][H]	reverse of the hydrogenation of the C=C bond	31.7	21.9
COC(O)C(Cl)CC(=O)C(F)F = COC(O)C=CC(=O)C(F)F + Cl	reverse of the addition of hydrogen chloride to the C=C bond	14.4	2.9
COC(O)C=CC(O)(OC)C(F)F = COC(O)C=CC(=O)C(F)F + CO	reverse of the addition of methanol to the carbonyl group	11.2	-2.2
COC(O)C(Br)CC(=O)C(F)F = COC(O)C=CC(=O)C(F)F + Br	reverse of the addition of hydrogen bromide to the C=C bond	17.4	5.5
COC(O)C=CC(O)(C#N)C(F)F = COC(O)C=CC(=O)C(F)F + C#N	reverse of the addition of hydrogen cyanide to the carbonyl group	11.1	-0.5
COC(O)C(Cl)CC(=O)CC(=O)O = COC(O)C=CC(=O)CC(=O)O + Cl	reverse of the addition of hydrogen chloride to the C=C bond	15.3	3.9
COC(O)CCC(=O)CC(=O)O = COC(O)C=CC(=O)CC(=O)O + [H][H]	reverse of the hydrogenation of the C=C bond	30.7	21.5
COC(O)C=CC(CC(=O)O)=NO + O = COC(O)C=CC(=O)CC(=O)O + NO	reverse of the oxime formation	12.9	11.3
COC(=O)C=CC(=O)CC(=O)O + [H][H] = COC(O)C=CC(=O)CC(=O)O	reverse of the loss of hydrogen from the alcohol	-1.4	7.4
CNC(=O)CC(=O)C=CC(O)OC + O = COC(O)C=CC(=O)CC(=O)O + CN	reverse of the condensation of the acid with methylamine	9.0	8.3
COC(O)C(Br)CC(=O)CC(=O)O = COC(O)C=CC(=O)CC(=O)O + Br	reverse of the addition of hydrogen bromide to the C=C bond	17.5	6.4
COC(O)C(O)CC(=O)CC(=O)O = COC(O)C=CC(=O)CC(=O)O + O	reverse of the addition of water to the C=C bond	15.7	2.7
COC(O)C=CC(C)=O + O=C=O = COC(O)C=CC(=O)CC(=O)O	reverse of the loss of carbon dioxide	9.6	20.7
COC(O)C=CC(CF)=NO + O = COC(O)C=CC(=O)CF + NO	reverse of the oxime formation	12.8	10.6
COC(O)C(Br)C(Br)C(=O)CF = COC(O)C=CC(=O)CF + BrBr	reverse of the addition of bromine to the C=C bond	26.1	13.6
COC(O)CC(Br)C(=O)CF = COC(O)C=CC(=O)CF + Br	reverse of the addition of hydrogen bromide to the C=C bond	15.6	3.9
COC(O)C=CC(=O)C(F)Cl + Cl = COC(O)C=CC(=O)CF + ClCl	reverse of the chlorination of a saturated carbon	28.7	27.6
COC(O)C=CC(O)(O)CF = COC(O)C=CC(=O)CF + O	reverse of the hydration of the carbonyl group	6.0	-6.1
COC(O)C(Cl)CC(=O)CF = COC(O)C=CC(=O)CF + Cl	reverse of the addition of hydrogen chloride to the C=C bond	16.8	4.9
COC(O)(Cl)C=CC(=O)CF + Cl = COC(O)C=CC(=O)CF + ClCl	reverse of the chlorination of a saturated carbon	34.1	32.1
COC(O)C1CC=CCC1C(=O)CF = COC(O)C=CC(=O)CF + C=CC=C	reverse of the Diels-Alder reaction with 1,3-butadiene	40.5	24.0
COCC(O)C=CC(O)C1CCC1 = COCC(=O)C=CC(O)C1CCC1 + [H][H]	reverse of the hydrogenation of the C=O bond	14.9	6.2
COCC(=O)C=CC=C1CCC1 + O = COCC(=O)C=CC(O)C1CCC1	reverse of the loss of water	-4.7	6.7
COCC(=O)C(Br)C(Br)C(O)C1CCC1 = COCC(=O)C=CC(O)C1CCC1 + BrBr	reverse of the addition of bromine to the C=C bond	27.6	15.3
COCC(C=CC(O)C1CCC1)=NO + O = COCC(=O)C=CC(O)C1CCC1 + NO	reverse of the oxime formation	11.5	9.0
COCC(O)(C=CC(O)C1CCC1)OC = COCC(=O)C=CC(O)C1CCC1 + CO	reverse of the addition of methanol to the carbonyl group	8.9	-4.2
CCCCC(O)C=CC(=O)COC = COCC(=O)C=CC(O)C1CCC1 + [H][H]	reverse of the opening of the four-membered ring with hydrogen	32.7	24.7
COCC(=O)CC(O)C(O)C1CCC1 = COCC(=O)C=CC(O)C1CCC1 + O	reverse of the addition of water to the C=C bond	11.3	-1.5
CCC(C)C(O)C=CC(=O)COC = COCC(=O)C=CC(O)C1CCC1 + [H][H]	reverse of the opening of the four-membered ring with hydrogen	34.3	26.9
COCC(=O)CC(Cl)C(O)O = COCC(=O)C=CC(O)O + Cl	reverse of the addition of hydrogen chloride to the C=C bond	16.9	4.9
COCC(=O)C(O)CC(O)O = COCC(=O)C=CC(O)O + O	reverse of the addition of water to the C=C bond	13.8	1.5
COCC(O)C=CC(O)O = COCC(=O)C=CC(O)O + [H][H]	reverse of the hydrogenation of the C=O bond	16.1	7.2
COC(Cl)C(=O)C=CC(O)O + Cl = COCC(=O)C=CC(O)O + ClCl	reverse of the chlorination of a saturated carbon	32.2	31.5
COCC(=O)C(Br)C(Br)C(O)O = COCC(=O)C=CC(O)O + BrBr	reverse of the addition of bromine to the C=C bond	27.3	15.4
COCC(=O)C(Br)CC(O)O = COCC(=O)C=CC(O)O + Br	reverse of the addition of hydrogen bromide to the C=C bond	17.5	5.7
COCC(C=CC(O)O)=NO + O = COCC(=O)C=CC(O)O + NO	reverse of the oxime formation	13.1	11.3
CN=C(C=CC(O)O)COC + O = COCC(=O)C=CC(O)O + CN	reverse of the imine formation with methylamine	2.3	1.0
COCC(C=CCO)=NO + O = COCC(=O)C=CCO + NO	reverse of the oxime formation	11.0	8.3
CC(=O)C=CCO + COC = COCC(=O)C=CCO + C	reverse of the exchange of groups with methane	-2.8	-1.3
COCC(=O)C(Cl)CCO = COCC(=O)C=CCO + Cl	reverse of the addition of hydrogen chloride to the C=C bond	12.3	1.2
COCC(=O)C=CC=O + [H][H] = COCC(=O)C=CCO	reverse of the loss of hydrogen from the alcohol	-16.5	-7.7
COCC(=O)C(O)CCO = COCC(=O)C=CCO + O	reverse of the addition of water to the C=C bond	11.8	-0.7
COCC(O)(O)C=CCO = COCC(=O)C=CCO + O	reverse of the hydration of the carbonyl group	5.2	-6.8
C=CCO + COCC(C)=O = COCC(=O)C=CCO + C	reverse of the exchange of groups with methane	-5.0	-2.8
COCC(O)(C#N)C=CCO = COCC(=O)C=CCO + C#N	reverse of the addition of hydrogen cyanide to the carbonyl group	10.5	-1.1